Calculated proton affinities of CN(C)CC(=NO)P(C)C (gas phase, 298.15 K, ±0.5 kcal/mol):

ion formed             atom  proton affinity (kcal/mol)
C[NH+](C)CC(=NO)P(C)C  N     233.8
CN(C)CC(=NO)[PH+](C)C  P     232.0
CN(C)CC(=[NH+]O)P(C)C  N     225.9